Bond dissociation enthalpies (computed, isolated molecules, 298.15 K, from a machine-learned potential, ±0.5 kcal/mol)

CCC(=C=O)c1ccncc1:

| bond | radicals formed | bond dissociation enthalpy (kcal/mol) |
| --- | --- | --- |
| C-H | CCC(=C=O)c1[c]cncc1 + hydrogen atom, [H] | 113.0 |
| C-H | CCC(=C=O)c1c[c]ncc1 + hydrogen atom, [H] | 107.4 |
| C-C | CC[C]=C=O + [c]1ccncc1 | 105.8 |
| C-H | [CH2]CC(=C=O)c1ccncc1 + hydrogen atom, [H] | 101.8 |
| C-H | C[CH]C(=C=O)c1ccncc1 + hydrogen atom, [H] | 90.1 |
| C-C | ethyl radical, [CH2]C + O=C=[C]c1ccncc1 | 87.7 |
| C-C | methyl radical, [CH3] + [CH2]C(=C=O)c1ccncc1 | 80.4 |

CCC(C)=C=O:

| bond | radicals formed | bond dissociation enthalpy (kcal/mol) |
| --- | --- | --- |
| C-H | [CH2]CC(C)=C=O + hydrogen atom, [H] | 101.8 |
| C-H | [CH2]C(=C=O)CC + hydrogen atom, [H] | 90.0 |
| C-C | CC[C]=C=O + methyl radical, [CH3] | 89.6 |
| C-C | ethyl radical, [CH2]C + C[C]=C=O | 88.5 |
| C-H | C[CH]C(C)=C=O + hydrogen atom, [H] | 88.2 |
| C-C | methyl radical, [CH3] + [CH2]C(C)=C=O | 78.1 |

CCC(O)=C=O:

| bond | radicals formed | bond dissociation enthalpy (kcal/mol) |
| --- | --- | --- |
| C-H | [CH2]CC(O)=C=O + hydrogen atom, [H] | 101.6 |
| C-O | CC[C]=C=O + hydroxyl radical, [OH] | 87.1 |
| C-C | ethyl radical, [CH2]C + O=C=[C]O | 83.0 |
| C-H | C[CH]C(O)=C=O + hydrogen atom, [H] | 77.5 |
| O-H | CCC([O])=C=O + hydrogen atom, [H] | 69.3 |
| C-C | methyl radical, [CH3] + [CH2]C(O)=C=O | 66.7 |

CCCC(=C=O)Oc1ccccc1:

| bond | radicals formed | bond dissociation enthalpy (kcal/mol) |
| --- | --- | --- |
| C-H | CCCC(=C=O)Oc1cc[c]cc1 + hydrogen atom, [H] | 113.7 |
| C-H | CCCC(=C=O)Oc1[c]cccc1 + hydrogen atom, [H] | 113.5 |
| C-H | CCCC(=C=O)Oc1c[c]ccc1 + hydrogen atom, [H] | 112.7 |
| C-H | [CH2]CCC(=C=O)Oc1ccccc1 + hydrogen atom, [H] | 101.7 |
| C-H | C[CH]CC(=C=O)Oc1ccccc1 + hydrogen atom, [H] | 99.3 |
| C-C | methyl radical, [CH3] + [CH2]CC(=C=O)Oc1ccccc1 | 90.6 |
| C-C | [CH2]CC + O=C=[C]Oc1ccccc1 | 85.1 |
| C-H | CC[CH]C(=C=O)Oc1ccccc1 + hydrogen atom, [H] | 79.5 |
| C-C | ethyl radical, [CH2]C + [CH2]C(=C=O)Oc1ccccc1 | 69.2 |
| C-O | CCCC([O])=C=O + phenyl radical, [c]1ccccc1 | 65.6 |
| C-O | CCC[C]=C=O + phenoxy radical, [O]c1ccccc1 | 59.3 |

CCCC(=C=O)c1ccncc1:

| bond | radicals formed | bond dissociation enthalpy (kcal/mol) |
| --- | --- | --- |
| C-H | CCCC(=C=O)c1[c]cncc1 + hydrogen atom, [H] | 112.8 |
| C-H | CCCC(=C=O)c1c[c]ncc1 + hydrogen atom, [H] | 107.1 |
| C-C | CCC[C]=C=O + [c]1ccncc1 | 105.3 |
| C-H | [CH2]CCC(=C=O)c1ccncc1 + hydrogen atom, [H] | 101.6 |
| C-H | C[CH]CC(=C=O)c1ccncc1 + hydrogen atom, [H] | 99.0 |
| C-H | CC[CH]C(=C=O)c1ccncc1 + hydrogen atom, [H] | 90.4 |
| C-C | methyl radical, [CH3] + [CH2]CC(=C=O)c1ccncc1 | 90.0 |
| C-C | [CH2]CC + O=C=[C]c1ccncc1 | 88.2 |
| C-C | ethyl radical, [CH2]C + [CH2]C(=C=O)c1ccncc1 | 79.7 |

CCCC=C=O:

| bond | radicals formed | bond dissociation enthalpy (kcal/mol) |
| --- | --- | --- |
| C-H | [CH2]CCC=C=O + hydrogen atom, [H] | 101.5 |
| C-H | CCC[C]=C=O + hydrogen atom, [H] | 100.6 |
| C-H | C[CH]CC=C=O + hydrogen atom, [H] | 99.1 |
| C-C | [CH2]CC + [CH]=C=O | 92.0 |
| C-C | methyl radical, [CH3] + [CH2]CC=C=O | 89.9 |
| C-H | CC[CH]C=C=O + hydrogen atom, [H] | 88.6 |
| C-C | ethyl radical, [CH2]C + [CH2]C=C=O | 77.5 |

CN(C)CC(S)=C=O:

| bond | radicals formed | bond dissociation enthalpy (kcal/mol) |
| --- | --- | --- |
| C-H | [CH2]N(C)CC(S)=C=O + hydrogen atom, [H] | 92.8 |
| C-H | CN(C)[CH]C(S)=C=O + hydrogen atom, [H] | 87.9 |
| C-N | methyl radical, [CH3] + C[N]CC(S)=C=O | 79.6 |
| C-S | CN(C)C[C]=C=O + sulfanyl radical, [SH] | 76.5 |
| C-C | [CH2]N(C)C + O=C=[C]S | 72.9 |
| S-H | CN(C)CC([S])=C=O + hydrogen atom, [H] | 71.4 |
| C-N | C[N]C + [CH2]C(S)=C=O | 70.5 |

COC(=O)CC(=C=O)C1CC1:

| bond | radicals formed | bond dissociation enthalpy (kcal/mol) |
| --- | --- | --- |
| C-H | COC(=O)CC(=C=O)C1[CH]C1 + hydrogen atom, [H] | 108.9 |
| C-C | COC(=O)C[C]=C=O + [CH]1CC1 | 101.5 |
| C-O | methoxy radical, C[O] + O=[C]CC(=C=O)C1CC1 | 99.8 |
| C-H | [CH2]OC(=O)CC(=C=O)C1CC1 + hydrogen atom, [H] | 99.5 |
| C-H | COC(=O)CC(=C=O)[C]1CC1 + hydrogen atom, [H] | 98.6 |
| C-O | methyl radical, [CH3] + [O]C(=O)CC(=C=O)C1CC1 | 87.4 |
| C-H | COC(=O)[CH]C(=C=O)C1CC1 + hydrogen atom, [H] | 82.9 |
| C-C | CO[C]=O + [CH2]C(=C=O)C1CC1 | 81.8 |
| C-C | [CH2]C(=O)OC + O=C=[C]C1CC1 | 81.4 |